# Interaction energies, calculated (gas phase, molecules kept rigid in the shapes that they have in contact, zero with the same shapes far apart, ±0.4 kJ/mol)

## ClCl (chlorine) and CC(C)(C)C (neopentane), Cl···C

distance (Å): interaction energy (kJ/mol)
- 2.99: -2
- 3.19: -6
- 3.39: -7
- 3.59: -7
- 3.79: -6
- 4.09: -4
- 4.39: -3
- 4.89: -2
- 5.39: -1
- 6.39: 0
- 7.39: 0
- 9.39: 0

## C[N+](C)(C)C (tetramethylammonium) and N (ammonia), C···N

- 3.17: -38
- 3.37: -44
- 3.57: -46
- 3.77: -45
- 3.97: -42
- 4.27: -37
- 4.57: -32
- 5.07: -25
- 5.57: -20
- 6.57: -13
- 7.57: -9
- 9.57: -5

## P/C=C/CCl and CC(C)=O (acetone), C···O

- 2.67: -10
- 2.87: -19
- 3.07: -21
- 3.27: -19
- 3.47: -17
- 3.77: -14
- 4.07: -11
- 4.57: -7
- 5.07: -5
- 6.07: -2
- 7.07: -1
- 9.07: 0

## COC(Cl)Cl and F (hydrogen fluoride), O···H

- 1.34: 2
- 1.54: -22
- 1.74: -27
- 1.94: -25
- 2.14: -21
- 2.44: -14
- 2.74: -10
- 3.24: -5
- 3.74: -3
- 4.74: -1
- 5.74: 0
- 7.74: 0

## C1O[C@@H]1[C@@H]1CS1 and OC=O, O···H

- 1.36: -9
- 1.56: -37
- 1.76: -42
- 1.96: -39
- 2.16: -34
- 2.46: -25
- 2.76: -18
- 3.26: -11
- 3.76: -7
- 4.76: -3
- 5.76: -1
- 7.76: 0

## C=NC(=O)CS and CC(=O)O (acetic acid), O···H

- 1.38: -15
- 1.58: -40
- 1.78: -45
- 1.98: -42
- 2.18: -37
- 2.48: -28
- 2.78: -21
- 3.28: -12
- 3.78: -8
- 4.78: -3
- 5.78: -1
- 7.78: -1